**Conformers of O=[N+]([O-])[C@@H]1CNCCC[C@@H]2CCOC[C@@H]21, computed (gas phase, atoms numbered as in the SMILES, hydrogens last, ±0.1 kcal/mol)**

conformer: shape | energy above the lowest (kcal/mol)
- 1: O1-N2-C4-C5 -125°; C9 on C10 equatorial; C4 on C15 axial | 0.00
- 2: O1-N2-C4-C5 -139° | 6.69
- 3: O1-N2-C4-C5 35° | 7.35